Bonds broken and formed (computed, gas phase, 298.15 K, bond dissociation enthalpies in kcal/mol, from a machine-learned potential, ±0.5 kcal/mol):

C=C(OC(C)=O)C1CC1 + Br -> C=C(Br)C1CC1 + CC(=O)O: ΔH -3.8 kcal/mol
  broken: C-O in C=C(OC(C)=O)C1CC1 96.3, Br-H in Br 87.2
  formed: C-Br in C=C(Br)C1CC1 78.0, O-H in CC(=O)O 109.3

CSc1nc(Cl)co1 + ClCl -> Cl + ClCSc1nc(Cl)co1: ΔH -24.5 kcal/mol
  broken: H-C in CSc1nc(Cl)co1 96.3, Cl-Cl in ClCl 57.8
  formed: H-Cl in Cl 103.0, C-Cl in ClCSc1nc(Cl)co1 75.6

CSCOC(=O)NCOC(C)=O + N -> CSCN + CC(=O)OCNC(=O)O: ΔH -1.9 kcal/mol
  broken: C-O in CSCOC(=O)NCOC(C)=O 81.1, N-H in N 107.2
  formed: C-N in CSCN 79.5, O-H in CC(=O)OCNC(=O)O 110.7